Geometry (calculated, isolated molecules, Å, at the energy minimum)

**C#CC[SiH2]CSC, C5H10SSi**

Rotational constants (GHz): 2.518, 1.028, 0.844

17
C#CC[SiH2]CSC
C 0.2644 -3.0447 0.0989
C 0.9345 -2.1261 0.5024
C 1.6680 -0.9749 1.0069
Si 0.4707 0.3153 1.6745
C -0.7238 0.7965 0.3150
S 0.1657 1.5717 -1.0463
C -1.1463 1.6244 -2.2777
H -0.2970 -3.8709 -0.2595
H 2.3608 -1.2790 1.7928
H 2.2553 -0.5243 0.2047
H 1.2326 1.4934 2.1357
H -0.2883 -0.2550 2.8045
H -1.2058 -0.1179 -0.0398
H -1.4929 1.4690 0.6988
H -0.7248 2.0582 -3.1817
H -1.5020 0.6195 -2.4955
H -1.9711 2.2449 -1.9336

**C#CC[SiH2]C[SiH3], C4H10Si2**

Rotational constants (GHz): 3.083, 1.335, 1.109

16
C#CC[SiH2]C[SiH3]
C 2.6376 -1.1054 0.9053
C 2.1109 -0.4362 0.0506
C 1.4011 0.3221 -0.9689
Si -0.2932 -0.4418 -1.2908
C -1.2564 -0.5430 0.2993
Si -1.6728 1.1015 1.0749
H 3.1285 -1.6782 1.6515
H 1.9726 0.3366 -1.8987
H 1.2793 1.3586 -0.6473
H -1.0049 0.4044 -2.2734
H -0.0944 -1.7829 -1.8751
H -2.1853 -1.0894 0.1173
H -0.6691 -1.1325 1.0089
H -2.4997 1.9009 0.1473
H -0.4370 1.8597 1.3617
H -2.4171 0.9256 2.3373

**C#CC[SiH2]Cc1ccc([N+](=O)[O-])cc1, C10H11NO2Si**

Rotational constants (GHz): 1.234, 0.309, 0.272

25
C#CC[SiH2]Cc1ccc([N+](=O)[O-])cc1
C 3.2624 2.0411 -0.7675
C 2.5714 1.2627 -1.3781
C 1.6725 0.3745 -2.1001
Si -0.0077 1.1892 -2.3468
C -0.7049 1.6920 -0.6754
C -0.8028 0.5085 0.2394
C -1.9184 -0.3333 0.1987
C -1.9977 -1.4580 1.0064
C -0.9409 -1.7364 1.8592
N -1.0146 -2.9234 2.7160
O -2.0086 -3.6293 2.6238
O -0.0769 -3.1375 3.4708
C 0.1831 -0.9283 1.9255
C 0.2450 0.1921 1.1092
H 3.9003 2.7075 -0.2422
H 2.0959 0.1140 -3.0714
H 1.5383 -0.5562 -1.5446
H -0.9203 0.2173 -2.9848
H 0.1440 2.3739 -3.2140
H -1.6852 2.1461 -0.8284
H -0.0482 2.4533 -0.2517
H -2.7349 -0.1041 -0.4731
H -2.8539 -2.1133 0.9850
H 0.9832 -1.1810 2.6031
H 1.1190 0.8288 1.1411

**C#CC[SiH2]N, C3H7NSi**

Rotational constants (GHz): 7.126, 2.574, 2.083

12
C#CC[SiH2]N
C 2.2362 -0.3098 1.0555
C 1.5204 -0.3596 0.0852
C 0.5774 -0.4028 -1.0237
Si -1.1697 -0.2462 -0.3490
N -1.2318 1.1878 0.5780
H 2.8959 -0.2767 1.8860
H 0.7736 0.4171 -1.7156
H 0.6834 -1.3393 -1.5734
H -2.1493 -0.1105 -1.4443
H -1.4590 -1.5006 0.3819
H -0.5639 1.3240 1.3193
H -2.1133 1.6166 0.8002

**C#C[SiH2]CC(C)C, C6H12Si**

Rotational constants (GHz): 3.172, 1.203, 1.081

19
C#C[SiH2]CC(C)C
C -3.2401 -1.0447 -0.8355
C -2.5510 -0.0617 -0.6627
Si -1.4669 1.3871 -0.3933
C 0.3155 0.8794 -0.6291
C 0.7442 -0.4134 0.0758
C 0.5844 -0.3091 1.5877
C 2.1839 -0.7599 -0.2844
H -3.8502 -1.9021 -0.9867
H -1.8341 2.4331 -1.3664
H -1.7282 1.8989 0.9650
H 0.9522 1.7065 -0.2954
H 0.4847 0.7814 -1.7056
H 0.0972 -1.2204 -0.2800
H 0.9205 -1.2237 2.0760
H -0.4527 -0.1396 1.8781
H 1.1810 0.5183 1.9778
H 2.8602 0.0239 0.0624
H 2.3078 -0.8564 -1.3630
H 2.4917 -1.6975 0.1792

**C#C[SiH2]CC1CC1, C6H10Si**

Rotational constants (GHz): 4.041, 1.152, 1.020

17
C#C[SiH2]CC1CC1
C -3.4164 -0.3620 0.9653
C -2.2759 -0.1368 1.3107
Si -0.5419 0.1736 1.8018
C 0.5997 -0.6722 0.5897
C 0.4098 -0.1670 -0.8212
C 1.5359 -0.2576 -1.8101
C 1.1256 1.0807 -1.2535
H -4.4181 -0.5588 0.6686
H -0.3497 -0.3443 3.1697
H -0.3158 1.6309 1.7988
H 1.6318 -0.4964 0.9077
H 0.4372 -1.7520 0.6392
H -0.5853 -0.3010 -1.2247
H 1.2979 -0.4713 -2.8407
H 2.4661 -0.6797 -1.4589
H 0.6144 1.7690 -1.9085
H 1.7847 1.5447 -0.5338